**Calculated geometry (gas phase, Å, at the energy minimum)**

**OCc1c[nH]c2cccc(Br)c12, C9H8BrNO**

20
OCc1c[nH]c2cccc(Br)c12
C 0.103 1.259 -0.888
H 1.118 -2.815 0.596
H 2.747 -1.571 -1.294
C 2.114 0.393 -1.901
C 1.164 1.417 -1.756
H 1.261 2.331 -2.323
H -2.856 0.615 0.605
C 2.014 -0.784 -1.185
Br -1.148 2.674 -0.736
C -0.992 -0.407 0.835
C -2.205 0.256 1.404
C 0.935 -0.916 -0.313
H -0.973 -2.340 1.899
H -1.556 2.040 1.787
C -0.547 -1.648 1.193
H 2.937 0.537 -2.586
H -2.764 -0.478 1.983
O -1.904 1.311 2.308
N 0.602 -1.961 0.508
C -0.050 0.087 -0.137

Rotational constants (GHz): 0.927, 0.671, 0.402

**OCc1c[nH]nc1/N=N/[C@]12CCCNC[C@H]1CC2, C12H19N5O**

37
OCc1c[nH]nc1/N=N/[C@]12CCCNC[C@H]1CC2
H -1.970 -2.446 -3.508
H 0.237 -1.272 -3.257
C 0.168 2.489 2.625
C 1.137 2.391 1.588
H -1.475 1.943 3.848
N 0.328 0.690 0.404
H -0.597 0.579 3.159
H -1.819 -1.951 0.059
H 2.174 4.930 2.913
H 2.176 -0.423 -2.127
N 1.647 4.110 2.678
H 1.369 -2.737 -1.709
H -1.741 -3.768 -1.713
H -1.112 -0.264 -3.745
H 0.482 -1.684 1.001
H -0.035 1.074 -2.161
C 0.489 -0.310 -0.658
C -1.689 -1.944 -2.582
H 2.337 -2.711 -0.222
N -1.140 -2.957 -1.694
H 2.663 -0.257 -0.435
C -0.456 0.146 -1.765
C 0.545 3.625 3.299
H -1.420 0.410 -1.318
H -1.488 1.174 1.168
C -0.978 1.583 2.948
C -0.962 -2.535 -0.312
N 1.307 1.446 0.560
C 1.604 -2.168 -0.814
H -0.907 -3.440 0.296
O -1.958 1.537 1.932
C 0.313 -1.743 -0.077
C -0.700 -0.833 -2.909
H 0.119 4.108 4.162
N 2.033 3.374 1.635
H -2.601 -1.485 -2.166
C 1.918 -0.683 -1.102

Rotational constants (GHz): 0.902, 0.233, 0.214